# Bond dissociation enthalpy by substituent (computed, isolated molecules, 298.15 K, ±2 kJ/mol)

substituent: molecule | product | bond dissociation enthalpy (kJ/mol)
acetyl: CSCNC(=O)CC(C)=O | CS[CH]NC(=O)CC(C)=O + [H] | 379.8
cyclopropyl: CSCNC(=O)CC1CC1 | CS[CH]NC(=O)CC1CC1 + [H] | 380.7
formyl: CSCNC(=O)CC=O | CS[CH]NC(=O)CC=O + [H] | 380.7
aminomethyl: CSCNC(=O)CCN | CS[CH]NC(=O)CCN + [H] | 381.0
mercapto: CSCNC(=O)CS | CS[CH]NC(=O)CS + [H] | 382.1
methoxycarbonyl: COC(=O)CC(=O)NCSC | COC(=O)CC(=O)N[CH]SC + [H] | 382.1
vinyl: C=CCC(=O)NCSC | C=CCC(=O)N[CH]SC + [H] | 382.5
ethynyl: C#CCC(=O)NCSC | C#CCC(=O)N[CH]SC + [H] | 382.6
chloro: CSCNC(=O)CCl | CS[CH]NC(=O)CCl + [H] | 382.8
dimethylamino: CSCNC(=O)CN(C)C | CS[CH]NC(=O)CN(C)C + [H] | 383.0
fluoro: CSCNC(=O)CF | CS[CH]NC(=O)CF + [H] | 383.3
methoxy: COCC(=O)NCSC | COCC(=O)N[CH]SC + [H] | 383.3
phosphono: CSCNC(=O)CP(=O)(O)O | CS[CH]NC(=O)CP(=O)(O)O + [H] | 383.6
carbamoyl: CSCNC(=O)CC(N)=O | CS[CH]NC(=O)CC(N)=O + [H] | 383.7
hydroxy: CSCNC(=O)CO | CS[CH]NC(=O)CO + [H] | 384.7
trifluoromethyl: CSCNC(=O)CC(F)(F)F | CS[CH]NC(=O)CC(F)(F)F + [H] | 385.0
ethyl: CCCC(=O)NCSC | CCCC(=O)N[CH]SC + [H] | 385.1
acetoxy: CSCNC(=O)COC(C)=O | CS[CH]NC(=O)COC(C)=O + [H] | 385.2
benzyl: CSCNC(=O)CCc1ccccc1 | CS[CH]NC(=O)CCc1ccccc1 + [H] | 387.1
sulfooxy: CSCNC(=O)COS(=O)(=O)O | CS[CH]NC(=O)COS(=O)(=O)O + [H] | 387.6

4-nitrophenyl: CC(=O)CCC(C=O)c1ccc([N+](=O)[O-])cc1 | CC(=O)CC[CH]c1ccc([N+](=O)[O-])cc1 + [CH]=O | 293.5
4-fluorophenyl: CC(=O)CCC(C=O)c1ccc(F)cc1 | CC(=O)CC[CH]c1ccc(F)cc1 + [CH]=O | 300.5
dimethylamino: CC(=O)CCC(C=O)N(C)C | CC(=O)CC[CH]N(C)C + [CH]=O | 313.7
cyclopropyl: CC(=O)CCC(C=O)C1CC1 | CC(=O)CC[CH]C1CC1 + [CH]=O | 340.7
2-oxopropyl: CC(=O)CCC(C=O)CC(C)=O | CC(=O)C[CH]CCC(C)=O + [CH]=O | 343.3
methyl: CC(=O)CCC(C)C=O | C[CH]CCC(C)=O + [CH]=O | 348.3
H: CC(=O)CCCC=O | [CH2]CCC(C)=O + [CH]=O | 354.5

carbamoyl: CCNC(=O)NCC(N)=O | CCN[C]=O + [NH]CC(N)=O | 390.6
H: CCNC(=O)NC | CCN[C]=O + C[NH] | 390.7
ethyl: CCCNC(=O)NCC | CCC[NH] + CCN[C]=O | 391.8
vinyl: C=CCNC(=O)NCC | C=CC[NH] + CCN[C]=O | 393.1
amino: CCNC(=O)NCN | CCN[C]=O + [NH]CN | 393.7
chloro: CCNC(=O)NCCl | CCN[C]=O + [NH]CCl | 394.1
hydroxymethyl: CCNC(=O)NCCO | CCN[C]=O + [NH]CCO | 394.2
carboxy: CCNC(=O)NCC(=O)O | CCN[C]=O + [NH]CC(=O)O | 394.5
phenyl: CCNC(=O)NCc1ccccc1 | CCN[C]=O + [NH]Cc1ccccc1 | 395.1
mercapto: CCNC(=O)NCS | CCN[C]=O + [NH]CS | 396.0
trifluoromethyl: CCNC(=O)NCC(F)(F)F | CCN[C]=O + [NH]CC(F)(F)F | 396.8
formyl: CCNC(=O)NCC=O | CCN[C]=O + [NH]CC=O | 397.2
bromo: CCNC(=O)NCBr | CCN[C]=O + [NH]CBr | 397.4
benzyl: CCNC(=O)NCCc1ccccc1 | CCN[C]=O + [NH]CCc1ccccc1 | 399.3
methoxy: CCNC(=O)NCOC | CCN[C]=O + COC[NH] | 400.0
dimethylamino: CCNC(=O)NCN(C)C | CCN[C]=O + CN(C)C[NH] | 402.5
hydroxy: CCNC(=O)NCO | CCN[C]=O + [NH]CO | 402.9
methylsulfonyl: CCNC(=O)NCS(C)(=O)=O | CCN[C]=O + CS(=O)(=O)C[NH] | 404.2
acetoxy: CCNC(=O)NCOC(C)=O | CCN[C]=O + CC(=O)OC[NH] | 406.1
acetamido: CCNC(=O)NCNC(C)=O | CCN[C]=O + CC(=O)NC[NH] | 408.6